**Conformers (computed, isolated molecules, atoms numbered as in the SMILES, hydrogens last, ±0.4 kJ/mol)**

N[C@@H](Cl)C(=O)NC[N+](=O)[O-]

{"conformer": "1", "shape": "H11-N1-C2-Cl3 -75°; N1-C2-C4-O5 -17°; C2-C4-N6-C7 173°; C4-N6-C7-N8 -78°; N6-C7-N8-O9 171°", "relative_energy_kj_per_mol": 0.00}
{"conformer": "2", "shape": "H11-N1-C2-Cl3 64°; N1-C2-C4-O5 -149°; C2-C4-N6-C7 -170°; C4-N6-C7-N8 79°; N6-C7-N8-O9 5°", "relative_energy_kj_per_mol": 1.82}
{"conformer": "3", "shape": "H11-N1-C2-Cl3 70°; N1-C2-C4-O5 -166°; C2-C4-N6-C7 166°; C4-N6-C7-N8 -79°; N6-C7-N8-O9 178°", "relative_energy_kj_per_mol": 2.54}
{"conformer": "4", "shape": "H11-N1-C2-Cl3 -61°; N1-C2-C4-O5 97°; C2-C4-N6-C7 -177°; C4-N6-C7-N8 78°; N6-C7-N8-O9 -176°", "relative_energy_kj_per_mol": 5.28}

N[C@@H](Cl)C(=O)NCc1ccccc1

{"conformer": "1", "shape": "H14-N1-C2-Cl3 -77°; N1-C2-C4-O5 -24°; C2-C4-N6-C7 169°; C4-N6-C7-C8 -94°; N6-C7-C8-C9 67°", "relative_energy_kj_per_mol": 0.00}
{"conformer": "2", "shape": "H14-N1-C2-Cl3 -76°; N1-C2-C4-O5 -28°; C2-C4-N6-C7 177°; C4-N6-C7-C8 96°; N6-C7-C8-C9 -72°", "relative_energy_kj_per_mol": 2.47}
{"conformer": "3", "shape": "H14-N1-C2-Cl3 -76°; N1-C2-C4-O5 -25°; C2-C4-N6-C7 171°; C4-N6-C7-C8 172°; N6-C7-C8-C9 -85°", "relative_energy_kj_per_mol": 3.17}
{"conformer": "4", "shape": "H14-N1-C2-Cl3 -51°; N1-C2-C4-O5 -168°; C2-C4-N6-C7 172°; C4-N6-C7-C8 -91°; N6-C7-C8-C9 75°", "relative_energy_kj_per_mol": 8.05}
{"conformer": "5", "shape": "H14-N1-C2-Cl3 -52°; N1-C2-C4-O5 -168°; C2-C4-N6-C7 175°; C4-N6-C7-C8 159°; N6-C7-C8-C9 98°", "relative_energy_kj_per_mol": 11.07}

N[C@@H](F)C(=O)NCC(F)(F)F

{"conformer": "1", "shape": "H12-N1-C2-F3 99°; N1-C2-C4-O5 38°; C2-C4-N6-C7 -179°; C4-N6-C7-C8 110°; N6-C7-C8-F9 -61°", "relative_energy_kj_per_mol": 0.00}
{"conformer": "2", "shape": "H12-N1-C2-F3 -62°; N1-C2-C4-O5 74°; C2-C4-N6-C7 -177°; C4-N6-C7-C8 104°; N6-C7-C8-F9 178°", "relative_energy_kj_per_mol": 0.76}
{"conformer": "3", "shape": "H12-N1-C2-F3 67°; N1-C2-C4-O5 -152°; C2-C4-N6-C7 174°; C4-N6-C7-C8 -107°; N6-C7-C8-F9 -179°", "relative_energy_kj_per_mol": 2.79}

N[C@@H](F)C(=O)NCCl

{"conformer": "1", "shape": "H9-N1-C2-F3 -131°; N1-C2-C4-O5 34°; C2-C4-N6-C7 175°; C4-N6-C7-Cl8 -88°", "relative_energy_kj_per_mol": 0.00}
{"conformer": "2", "shape": "H9-N1-C2-F3 61°; N1-C2-C4-O5 47°; C2-C4-N6-C7 175°; C4-N6-C7-Cl8 -89°", "relative_energy_kj_per_mol": 0.12}
{"conformer": "3", "shape": "H9-N1-C2-F3 -136°; N1-C2-C4-O5 39°; C2-C4-N6-C7 -173°; C4-N6-C7-Cl8 94°", "relative_energy_kj_per_mol": 0.13}
{"conformer": "4", "shape": "H9-N1-C2-F3 -54°; N1-C2-C4-O5 -156°; C2-C4-N6-C7 169°; C4-N6-C7-Cl8 -90°", "relative_energy_kj_per_mol": 2.04}
{"conformer": "5", "shape": "H9-N1-C2-F3 60°; N1-C2-C4-O5 -108°; C2-C4-N6-C7 9°; C4-N6-C7-Cl8 78°", "relative_energy_kj_per_mol": 14.54}

N[C@@H](F)C(=O)NCOC(F)(F)F

{"conformer": "1", "shape": "H13-N1-C2-F3 65°; N1-C2-C4-O5 78°; C2-C4-N6-C7 -174°; C4-N6-C7-O8 86°; N6-C7-O8-C9 -176°", "relative_energy_kj_per_mol": 0.00}
{"conformer": "2", "shape": "H13-N1-C2-F3 -68°; N1-C2-C4-O5 42°; C2-C4-N6-C7 176°; C4-N6-C7-O8 -87°; N6-C7-O8-C9 173°", "relative_energy_kj_per_mol": 0.52}
{"conformer": "3", "shape": "H13-N1-C2-F3 57°; N1-C2-C4-O5 -17°; C2-C4-N6-C7 -5°; C4-N6-C7-O8 -82°; N6-C7-O8-C9 -176°", "relative_energy_kj_per_mol": 6.86}
{"conformer": "4", "shape": "H13-N1-C2-F3 61°; N1-C2-C4-O5 -104°; C2-C4-N6-C7 6°; C4-N6-C7-O8 79°; N6-C7-O8-C9 -165°", "relative_energy_kj_per_mol": 13.76}